**Computed isomers of C7H10O3S (isolated molecules, 298.15 K, machine-learned potential, ±0.2 kcal/mol)**

isomer,relative enthalpy (kcal/mol)
CS(=O)(=O)/C=C/C=C/[C@H]1CO1,0.0
CS(=O)(=O)/C=C/C=C\[C@H]1CO1,1.5
CS(=O)(=O)/C=C\C=C\[C@H]1CO1,2.3
CS(=O)(=O)/C=C\C=C/[C@H]1CO1,4.5